Conformers, calculated (isolated molecules, atoms numbered as in the SMILES, hydrogens last, from a machine-learned potential, ±0.1 kcal/mol):

O/N=C/[C@H]1CCCC[C@H]2CCCNCC[C@H]21:

conformer: shape, relative energy (kcal/mol)
1: H17-O1-N2-C3 -179°; N2-C3-C4-C5 -11°, 0.00
2: H17-O1-N2-C3 179°; N2-C3-C4-C5 122°, 0.51
3: H17-O1-N2-C3 -180°; N2-C3-C4-C5 -12°, 0.62
4: H17-O1-N2-C3 179°; N2-C3-C4-C5 -135°, 1.34
5: H17-O1-N2-C3 179°; N2-C3-C4-C5 114°, 1.36

O/N=C/[C@H]1CCCC[C@H]2CCCNCC[C@@H]21:

1: H17-O1-N2-C3 179°; N2-C3-C4-C5 123°, 0.00
2: H17-O1-N2-C3 -180°; N2-C3-C4-C5 -112°, 0.45
3: H17-O1-N2-C3 180°; N2-C3-C4-C5 2°, 1.37

O/N=C/[C@H]1CCCC[C@@H]2CCCNCC[C@H]21:

1: H17-O1-N2-C3 180°; N2-C3-C4-C5 -146°, 0.00
2: H17-O1-N2-C3 -180°; N2-C3-C4-C5 -1°, 0.35
3: H17-O1-N2-C3 -180°; N2-C3-C4-C5 -6°, 0.88
4: H17-O1-N2-C3 180°; N2-C3-C4-C5 128°, 1.40
5: H17-O1-N2-C3 -180°; N2-C3-C4-C5 -137°, 1.51

O/N=C/[C@H]1CCCC[C@@H]2CCCNCC[C@@H]21:

1: H17-O1-N2-C3 179°; N2-C3-C4-C5 122°, 0.00
2: H17-O1-N2-C3 179°; N2-C3-C4-C5 -120°, 1.97
3: H17-O1-N2-C3 -178°; N2-C3-C4-C5 -114°, 1.98
4: H17-O1-N2-C3 179°; N2-C3-C4-C5 -135°, 2.57

O/N=C\C1CCCCCC1:

1: H11-O1-N2-C3 -178°; N2-C3-C4-C5 -84°, 0.00
2: H11-O1-N2-C3 178°; N2-C3-C4-C5 -148°, 0.01
3: H11-O1-N2-C3 -180°; N2-C3-C4-C5 -122°, 0.49
4: H11-O1-N2-C3 -180°; N2-C3-C4-C5 56°, 1.56
5: H11-O1-N2-C3 180°; N2-C3-C4-C5 -71°, 1.88

O/N=C/[C@H]1CCCCC[C@H]1/N=C/c1ccc2c(n1)CCCC2:

1: H23-O1-N2-C3 180°; N2-C3-C4-C5 113°; C9-C10-N11-C12 -117°; N11-C12-C13-C14 1°, 0.00
2: H23-O1-N2-C3 180°; N2-C3-C4-C5 7°; C9-C10-N11-C12 -102°; N11-C12-C13-C14 2°, 0.33
3: H23-O1-N2-C3 179°; N2-C3-C4-C5 -1°; C9-C10-N11-C12 -122°; N11-C12-C13-C14 2°, 1.28
4: H23-O1-N2-C3 180°; N2-C3-C4-C5 120°; C9-C10-N11-C12 -109°; N11-C12-C13-C14 -1°, 2.23